**Effects of one substituent (calculated, gas phase, 298.15 K, from a machine-learned potential, ±2 kJ/mol)**

Bond dissociation enthalpy

substituent: molecule; product; bond dissociation enthalpy (kJ/mol)
4-nitrophenyl: COC(O)(CC(=O)O)Cc1ccc([N+](=O)[O-])cc1; CO[C](O)CC(=O)O + [CH2]c1ccc([N+](=O)[O-])cc1; 321.1
4-aminophenyl: COC(O)(CC(=O)O)Cc1ccc(N)cc1; CO[C](O)CC(=O)O + [CH2]c1ccc(N)cc1; 322.7
mercapto: COC(O)(CS)CC(=O)O; CO[C](O)CC(=O)O + [CH2]S; 346.5
phenoxy: COC(O)(COc1ccccc1)CC(=O)O; CO[C](O)CC(=O)O + [CH2]Oc1ccccc1; 353.8
2-hydroxyethyl: COC(O)(CCCO)CC(=O)O; CO[C](O)CC(=O)O + [CH2]CCO; 369.8
H: COC(C)(O)CC(=O)O; CO[C](O)CC(=O)O + [CH3]; 376.8

Proton affinity

substituent: molecule; product; proton affinity (kJ/mol)
cyano: CC(=O)N1CC(C#N)CC1=O; CC(=O)N1CC(C#N)CC1=[OH+]; 847.5
fluoro: CC(=O)N1CC(F)CC1=O; CC(=O)N1CC(F)CC1=[OH+]; 866.5
mercapto: CC(=O)N1CC(S)CC1=O; CC(=O)N1CC(S)CC1=[OH+]; 877.8
methylsulfonyl: CC(=O)N1CC(S(C)(=O)=O)CC1=O; CC(=O)N1CC(S(C)(=O)=O)CC1=[OH+]; 878.4
ethynyl: C#CC1CC(=O)N(C(C)=O)C1; C#CC1CC(=[OH+])N(C(C)=O)C1; 879.5
acetamido: CC(=O)NC1CC(=O)N(C(C)=O)C1; CC(=O)NC1CC(=[OH+])N(C(C)=O)C1; 883.6
hydroxy: CC(=O)N1CC(O)CC1=O; CC(=O)N1CC(O)CC1=[OH+]; 883.8
H: CC(=O)N1CCCC1=O; CC(=O)N1CCCC1=[OH+]; 885.4
vinyl: C=CC1CC(=O)N(C(C)=O)C1; C=CC1CC(=[OH+])N(C(C)=O)C1; 887.7
acetyl: CC(=O)C1CC(=O)N(C(C)=O)C1; CC(=O)C1CC(=[OH+])N(C(C)=O)C1; 888.0
methoxycarbonyl: COC(=O)C1CC(=O)N(C(C)=O)C1; COC(=O)C1CC(=[OH+])N(C(C)=O)C1; 888.1
methyl: CC(=O)N1CC(C)CC1=O; CC(=O)N1CC(C)CC1=[OH+]; 889.8
ethyl: CCC1CC(=O)N(C(C)=O)C1; CCC1CC(=[OH+])N(C(C)=O)C1; 892.9
phenyl: CC(=O)N1CC(c2ccccc2)CC1=O; CC(=O)N1CC(c2ccccc2)CC1=[OH+]; 893.4
amino: CC(=O)N1CC(N)CC1=O; CC(=O)N1CC(N)CC1=[OH+]; 894.7
cyclopropyl: CC(=O)N1CC(C2CC2)CC1=O; CC(=O)N1CC(C2CC2)CC1=[OH+]; 895.1
isopropyl: CC(=O)N1CC(C(C)C)CC1=O; CC(=O)N1CC(C(C)C)CC1=[OH+]; 895.1
carbamoyl: CC(=O)N1CC(C(N)=O)CC1=O; CC(=O)N1CC(C(N)=O)CC1=[OH+]; 895.8
tert-butyl: CC(=O)N1CC(C(C)(C)C)CC1=O; CC(=O)N1CC(C(C)(C)C)CC1=[OH+]; 898.2
aminomethyl: CC(=O)N1CC(CN)CC1=O; CC(=O)N1CC(CN)CC1=[OH+]; 908.1